**Geometry (computed, isolated molecules, Å, at the energy minimum)**

14
C5H5BrO3
O 1.349 -1.057 -0.266
H 1.855 -0.426 1.799
C -0.767 0.469 1.669
H -0.421 0.312 -3.172
C -1.840 0.193 2.139
O -0.062 0.441 -1.200
Br -1.463 -1.724 -2.215
C -0.116 -0.342 -2.368
O 1.618 0.500 1.928
H -2.784 -0.045 2.563
H 0.583 1.822 0.802
C 0.544 0.767 1.072
H 0.826 -0.842 -2.553
C 0.677 -0.067 -0.196

Structure: C#C[C@@H](O)C(=O)OCBr

15
C6H5NO3
C -0.187 -2.891 0.371
H 0.309 2.682 0.400
H -0.296 -3.687 1.065
C -0.065 -1.998 -0.427
C -0.140 0.414 -0.603
O -0.868 -0.949 -2.429
C 0.053 -0.883 -1.379
H 1.801 2.172 1.232
O 0.948 0.728 0.119
O -1.152 1.057 -0.627
C 0.016 1.569 2.150
H 1.053 -0.885 -1.812
C 0.796 1.880 0.948
N -0.582 1.333 3.110
H -1.684 -0.541 -2.117

Structure: C#C[C@@H](O)C(=O)OCC#N

18
C6H7NO4
H 3.944 -0.643 0.045
C -1.395 1.018 -0.538
H -2.423 0.886 -0.212
C -0.314 -0.063 1.239
H 0.116 -0.358 -2.126
H 0.182 -2.136 1.244
O -0.584 -0.070 -0.065
O -0.727 0.742 2.030
C 1.923 -0.996 1.006
O 0.682 -1.298 3.028
C 2.992 -0.805 0.486
C 0.610 -1.210 1.634
N -0.470 0.256 -2.657
H -0.419 0.271 -3.659
H 0.372 -0.451 3.372
H -1.021 1.959 -0.142
C -1.362 1.068 -2.052
O -2.105 1.831 -2.634

Structure: C#C[C@@H](O)C(=O)OCC(N)=O

18
C7H8O3
H -0.132 -2.611 -1.963
H 0.563 -0.497 2.001
O -0.909 0.421 -0.208
C -0.597 -0.774 -0.690
H -0.868 -0.077 -2.694
H 3.238 0.825 -2.282
H -0.272 2.314 2.910
C 2.270 0.391 -2.246
H -1.783 1.393 1.328
C 0.319 1.408 2.856
H 1.197 1.349 3.482
C -0.165 -0.711 -2.153
H -1.918 -0.383 1.405
C 1.172 -0.103 -2.216
O -0.204 -1.997 -2.706
C -1.253 0.455 1.200
C -0.031 0.406 2.053
O -0.627 -1.811 -0.077

Structure: C#C[C@@H](O)C(=O)OCC=C

20
C7H10O3
C 0.155 -1.153 -1.425
H -0.709 -1.776 -1.644
O -1.698 -0.876 2.926
C 1.216 1.118 -1.737
H -0.901 0.683 -1.672
O -1.924 -0.925 0.269
H 0.936 2.718 2.604
H 1.329 1.274 -0.665
C -0.801 -0.916 0.709
H 2.138 0.671 -2.111
H -2.422 -0.754 2.298
C 0.061 0.641 2.361
O 0.313 -1.070 0.011
H -0.097 0.092 -3.112
C -0.518 -0.700 2.193
H 1.063 -1.647 -1.761
C 0.020 0.226 -2.034
C 0.528 1.745 2.482
H 0.212 -1.443 2.517
H 1.100 2.092 -2.210

Structure: C#C[C@@H](O)C(=O)OCCC

19
C6H9NO3
H -0.114 -2.006 0.105
H 1.765 2.646 -0.795
H -2.319 0.949 -0.305
O -0.158 1.804 -0.988
N -1.024 -2.243 -0.271
C -1.872 0.079 0.172
H -1.568 -2.621 0.493
O -0.611 0.458 0.767
C 1.542 1.426 0.656
H 3.330 -1.825 0.199
C 2.255 0.149 0.491
H -2.480 -0.240 1.015
C 0.153 1.265 0.043
C 2.815 -0.906 0.334
H -1.056 -0.690 -1.647
O 2.204 2.501 0.053
H 1.429 1.634 1.721
C -1.659 -1.054 -0.816
H -2.632 -1.326 -1.227

Structure: C#C[C@@H](O)C(=O)OCCN